## Computed enthalpies of isomers (isolated molecules, 298.15 K)

### C6H7NO2 (±0.8 kJ/mol)

isomer                     enthalpy above the lowest of these (kJ/mol)
CC(=O)O[C@@H]1C[C@H]1C#N   3
CC(=O)O[C@@H]1C[C@@H]1C#N  0

### C7H7FN4O2S (±3 kJ/mol)

isomer                             enthalpy above the lowest of these (kJ/mol)
C#CN(O)c1nc(N(CF)C(N)=O)cs1        245
C[C@@H](C#N)c1ncnc(F)c1S(N)(=O)=O  0

### C5H8O5S (±0.9 kJ/mol)

isomer                     enthalpy above the lowest of these (kJ/mol)
CS(=O)(=O)C/C(O)=C\C(=O)O  15
CS(=O)(=O)C/C(O)=C/C(=O)O  0

### C7H13NO2 (±1.9 kJ/mol)

isomer                        enthalpy above the lowest of these (kJ/mol)
C=CCCC(=O)C[C@@H](N)O         107
C/C(=C\CC(=O)O)N(C)C          89
CCN1C[C@@H](CO)CC1=O          27
CC(C)[C@@H]1C[C@H](N)C(=O)O1  12
CC(=O)N[C@@H]1CCC[C@H]1O      0